Enthalpies of homolysis (calculated, gas phase, 298.15 K, ±0.6 kcal/mol)

COCC(=O)Nc1cccc(C#N)c1

bond	radicals formed	enthalpy of homolysis (kcal/mol)
C-O	methyl radical ([CH3]) + N#Cc1cccc(NC(=O)C[O])c1	84.4
C-O	methoxy radical (C[O]) + [CH2]C(=O)Nc1cccc(C#N)c1	83.3
C-C	[CH2]OC + N#Cc1cccc(N[C]=O)c1	86.5
C-N	COC[C]=O + N#Cc1cccc([NH])c1	87.9
C-N	COCC([NH])=O + N#Cc1c[c]ccc1	114.8
C-C	COCC(=O)Nc1c[c]ccc1 + [C]#N	133.6
C-H	[CH2]OCC(=O)Nc1cccc(C#N)c1 + hydrogen atom ([H])	97.6
C-H	CO[CH]C(=O)Nc1cccc(C#N)c1 + hydrogen atom ([H])	88.6
N-H	COCC(=O)[N]c1cccc(C#N)c1 + hydrogen atom ([H])	102.2
C-H	COCC(=O)Nc1[c]ccc(C#N)c1 + hydrogen atom ([H])	113.8
C-H	COCC(=O)Nc1c[c]cc(C#N)c1 + hydrogen atom ([H])	113.3
C-H	COCC(=O)Nc1cc[c]c(C#N)c1 + hydrogen atom ([H])	115.2
C-H	COCC(=O)Nc1[c]c(C#N)ccc1 + hydrogen atom ([H])	115.1

COCC(=O)Nc1cccc(C(=O)OC)c1

bond	radicals formed	enthalpy of homolysis (kcal/mol)
C-O	methyl radical ([CH3]) + COC(=O)c1cccc(NC(=O)C[O])c1	84.0
C-O	methoxy radical (C[O]) + [CH2]C(=O)Nc1cccc(C(=O)OC)c1	83.4
C-C	[CH2]OC + COC(=O)c1cccc(N[C]=O)c1	85.8
C-N	COC[C]=O + COC(=O)c1cccc([NH])c1	87.3
C-N	COCC([NH])=O + COC(=O)c1c[c]ccc1	114.6
C-C	COCC(=O)Nc1c[c]ccc1 + CO[C]=O	108.0
C-O	COCC(=O)Nc1cccc([C]=O)c1 + methoxy radical (C[O])	100.7
C-O	COCC(=O)Nc1cccc(C([O])=O)c1 + methyl radical ([CH3])	87.6
C-H	[CH2]OCC(=O)Nc1cccc(C(=O)OC)c1 + hydrogen atom ([H])	97.4
C-H	CO[CH]C(=O)Nc1cccc(C(=O)OC)c1 + hydrogen atom ([H])	88.8
N-H	COCC(=O)[N]c1cccc(C(=O)OC)c1 + hydrogen atom ([H])	101.2
C-H	COCC(=O)Nc1[c]ccc(C(=O)OC)c1 + hydrogen atom ([H])	113.6
C-H	COCC(=O)Nc1c[c]cc(C(=O)OC)c1 + hydrogen atom ([H])	112.9
C-H	COCC(=O)Nc1cc[c]c(C(=O)OC)c1 + hydrogen atom ([H])	114.4
C-H	[CH2]OC(=O)c1cccc(NC(=O)COC)c1 + hydrogen atom ([H])	99.1
C-H	COCC(=O)Nc1[c]c(C(=O)OC)ccc1 + hydrogen atom ([H])	114.5

COCC(=O)Nc1cccc(C(C)=O)c1

bond	radicals formed	enthalpy of homolysis (kcal/mol)
C-O	methyl radical ([CH3]) + CC(=O)c1cccc(NC(=O)C[O])c1	84.1
C-O	methoxy radical (C[O]) + [CH2]C(=O)Nc1cccc(C(C)=O)c1	83.0
C-C	[CH2]OC + CC(=O)c1cccc(N[C]=O)c1	85.8
C-N	COC[C]=O + CC(=O)c1cccc([NH])c1	87.2
C-N	COCC([NH])=O + CC(=O)c1c[c]ccc1	114.7
C-C	COCC(=O)Nc1c[c]ccc1 + acetyl radical (C[C]=O)	98.3
C-C	COCC(=O)Nc1cccc([C]=O)c1 + methyl radical ([CH3])	85.3
C-H	[CH2]OCC(=O)Nc1cccc(C(C)=O)c1 + hydrogen atom ([H])	97.4
C-H	CO[CH]C(=O)Nc1cccc(C(C)=O)c1 + hydrogen atom ([H])	88.7
N-H	COCC(=O)[N]c1cccc(C(C)=O)c1 + hydrogen atom ([H])	100.7
C-H	COCC(=O)Nc1[c]ccc(C(C)=O)c1 + hydrogen atom ([H])	113.4
C-H	COCC(=O)Nc1c[c]cc(C(C)=O)c1 + hydrogen atom ([H])	112.8
C-H	COCC(=O)Nc1cc[c]c(C(C)=O)c1 + hydrogen atom ([H])	112.6
C-H	[CH2]C(=O)c1cccc(NC(=O)COC)c1 + hydrogen atom ([H])	96.5
C-H	COCC(=O)Nc1[c]c(C(C)=O)ccc1 + hydrogen atom ([H])	112.3